# Tautomeric equilibria, computed (gas phase, 298.15 K, machine-learned potential, ±1.5 kJ/mol)

tautomer A: tautomer B, ΔH (A to B) (kJ/mol), ΔG (A to B) (kJ/mol)
COC(=O)CN=CCC#N: COC(O)=CN=CCC#N, 66.8, 70.4
COC(=O)CN=CN: COC(O)=CNC=N, 81.0, 84.4
COC(=O)CN=CN: COC(O)=CN=CN, 82.2, 79.3
COC(=O)CN=CN: COC(=O)CNC=N, -9.2, -13.2
COC(=O)CN=Cc1ccco1: COC(O)=CN=Cc1ccco1, 60.9, 63.7